# Isomers, computed (gas phase, 298.15 K)

## C14H22N4O2S2 (±1.3 kJ/mol)

| isomer | enthalpy above the lowest of these (kJ/mol) |
| --- | --- |
| O=C(N[C@H]1CCCNC1)N(c1cncs1)[C@H]1CC[C@H](O)CS1 | 15 |
| O=C(N[C@H]1CCCNC1)N(c1cncs1)[C@@H]1CC[C@@H](O)CS1 | 9 |
| O=C(N[C@H]1CCCNC1)N(c1cncs1)[C@H]1CC[C@@H](O)CS1 | 8 |
| O=C(N[C@H]1CCCNC1)N(c1cncs1)[C@@H]1CC[C@H](O)CS1 | 0 |

## C18H19N3 (±1.3 kJ/mol)

| isomer | enthalpy above the lowest of these (kJ/mol) |
| --- | --- |
| C(=N/[C@H]1CCc2c1ccc1c2CCNC1)/c1cccnc1 | 24 |
| C(=N\[C@H]1CCc2c1ccc1c2CCNC1)/c1cccnc1 | 0 |

## C6H11FN2O (±1.9 kJ/mol)

| isomer | enthalpy above the lowest of these (kJ/mol) |
| --- | --- |
| COCC[C@](N)(C#N)CF | 37 |
| N#C[C@](N)(CF)CCCO | 0 |

## C12H15BrO (±3 kJ/mol)

| isomer | enthalpy above the lowest of these (kJ/mol) |
| --- | --- |
| Cc1ccc(CC[C@H](Br)[C@H]2CO2)cc1 | 122 |
| COc1ccc([C@H]2CC[C@H](Br)C2)cc1 | 56 |
| Br[C@H]1CCC[C@H](Cc2ccccc2)O1 | 17 |
| CC(=O)CC[C@H](Br)c1ccc(C)cc1 | 0 |

## C17H21N5O2 (±4 kJ/mol)

| isomer | enthalpy above the lowest of these (kJ/mol) |
| --- | --- |
| CCc1cc(C)c2cnc(Cc3onnc3CCO)cc2c1NN | 253 |
| O=C(c1cc[nH]n1)N(C1CCC1)[C@H](O)[C@@H]1CCCc2ccnnc21 | 223 |
| C[C@H]1C[C@@H]1NC(=O)Nc1ccnc2ccc(C(N)=O)c(N(C)C)c12 | 31 |
| N[C@H]1[C@@H](N)C[C@@H]1[C@](O)(NC(=O)Nc1ccccn1)c1ccccc1 | 0 |

## C5H9BO5 (±0.9 kJ/mol)

| isomer | enthalpy above the lowest of these (kJ/mol) |
| --- | --- |
| CC(=O)O/C=C(/O)CB(O)O | 7 |
| CC(=O)O/C=C(\O)CB(O)O | 0 |

## C12H10F3N (±1.1 kJ/mol)

| isomer | enthalpy above the lowest of these (kJ/mol) |
| --- | --- |
| N#CCC/C=C\c1ccc(C(F)(F)F)cc1 | 7 |
| N#CCC/C=C/c1ccc(C(F)(F)F)cc1 | 0 |

## C12H16N2O3 (±3 kJ/mol)

| isomer | enthalpy above the lowest of these (kJ/mol) |
| --- | --- |
| N#C[C@H](O[C@H]1CCCCOCC1)c1cnoc1 | 320 |
| N#C[C@H]1[C@H]2OCC[C@H]2O[C@@H]1/N=C/[C@@H]1C[C@@H]1CO | 246 |
| O=C(O[C@H]1C[C@H]2NCCCC[C@H]21)c1ccno1 | 243 |
| CC(=O)Nc1cc([N+](=O)[O-])cc(C(C)(C)C)c1 | 203 |
| C#CC(O)(O)c1ncc(O)nc1CC(C)(C)C | 177 |
| COC(=O)[C@]1(CN)Cc2c(CCO)ccnc21 | 129 |
| C#Cc1c(C(N)=O)c[nH]c1[C@H](C)[C@H](O)CCO | 124 |
| COC(=O)c1nccc(OCC2CCCC2)n1 | 46 |
| CC(=O)N[C@H]1NCCC[C@H]1C(=O)c1ccoc1 | 37 |
| CO[C@H]1CN[C@H](O)c2c(NC(C)=O)cccc21 | 15 |
| CO[C@H](CO)[C@H]1Cc2cccc(C(N)=O)c2N1 | 6 |
| Cc1cccc(NC(=O)N[C@H]2COC[C@@H]2O)c1 | 0 |